**Calculated geometry (isolated molecules, Å, at the energy minimum)**

NS(=O)(=O)[C@@H]1CS[C@H]2NCC[C@H]2C1, C7H14N2O2S2:

Rotational constants (GHz): 1.417, 0.384, 0.346

27
NS(=O)(=O)[C@@H]1CS[C@H]2NCC[C@H]2C1
H 1.40 2.99 1.94
H 1.10 3.98 -0.44
C 0.48 -1.27 1.10
H 0.40 -4.07 -1.71
C -1.20 -0.01 -0.31
S 1.46 0.20 1.48
H -0.50 1.39 2.24
C 0.32 2.00 -0.97
H -1.50 2.03 0.17
H 1.16 -2.11 1.14
H 0.61 -0.99 -1.03
H -1.64 0.03 -1.31
H 2.25 2.66 -0.23
C -0.16 -1.13 -0.27
C -0.64 1.37 0.05
H -0.23 2.53 -1.75
C 1.20 2.95 -0.14
H -0.29 -1.41 1.86
S -0.99 -2.64 -0.73
H 0.93 1.24 -1.45
O -1.86 -3.02 0.34
C 0.13 1.48 1.35
O -1.47 -2.48 -2.07
N 0.25 -3.74 -0.77
H 0.07 -4.49 -0.12
N 0.70 2.79 1.24
H -2.00 -0.27 0.39

OCCONc1ccsc1, C6H9NO2S:

Rotational constants (GHz): 2.790, 0.572, 0.526

19
OCCONc1ccsc1
H 0.62 0.61 -2.83
S 1.73 -2.56 1.73
C -0.02 0.49 -1.95
C 0.15 -0.67 2.39
C -1.28 1.31 -2.11
H -1.68 1.15 -3.10
H -1.02 2.37 -2.02
C 0.60 -0.38 1.07
H -0.27 -0.57 -1.84
H -0.55 -0.06 2.94
H 1.95 -1.33 -0.38
C 0.70 -1.83 2.87
C 1.46 -1.32 0.58
H 0.31 1.59 0.87
H -1.86 0.86 -0.34
O 0.81 0.91 -0.87
N 0.11 0.74 0.36
H 0.54 -2.28 3.83
O -2.30 0.95 -1.19

O=C(Nc1cocn1)[C@@H]1C[C@@H]2NNC[C@H]2CCN1, C11H17N5O2:

Rotational constants (GHz): 1.278, 0.173, 0.158

35
O=C(Nc1cocn1)[C@@H]1C[C@@H]2NNC[C@H]2CCN1
H -3.15 -2.31 -3.17
O -1.87 -1.85 -1.11
N -1.51 0.06 -4.80
H -1.43 0.62 1.02
H 0.68 -0.18 5.01
C 1.67 0.94 3.61
N -0.95 -0.33 -2.52
H 2.35 1.84 -0.51
C -1.07 -0.95 -1.32
C 2.04 0.82 -0.28
H 0.14 1.54 -0.35
H -2.53 -0.21 -6.65
H -0.25 0.39 -2.59
H 2.62 0.16 -0.93
C 0.14 -0.20 2.25
C 1.24 0.86 2.15
H 0.64 -1.28 -0.15
H 2.59 -0.56 1.31
H 2.02 1.94 3.88
C 2.36 0.50 1.19
N 0.47 0.59 4.40
C -2.36 -0.47 -5.62
C -0.09 -0.47 -0.25
H 2.49 0.24 3.81
N -0.55 0.11 3.50
C -0.82 -0.30 1.08
H 3.28 1.04 1.45
H 0.63 -1.17 2.37
N 0.63 0.73 -0.68
H 0.78 1.81 1.87
O -3.11 -1.46 -5.10
H -1.51 -1.13 1.23
C -1.71 -0.65 -3.63
H -1.17 0.89 3.33
C -2.69 -1.57 -3.80

N#Cc1cccnc1C(F)(F)F, C7H3F3N2:

Rotational constants (GHz): 1.319, 0.971, 0.620

15
N#Cc1cccnc1C(F)(F)F
F 2.72 -0.96 -1.05
C 0.65 0.85 1.78
C -1.49 -0.57 -1.49
C 1.43 -0.92 -1.32
F 1.27 -0.28 -2.49
H -1.22 1.55 2.57
H -2.51 0.70 0.60
C 0.63 -0.22 -0.23
N 1.32 0.23 0.81
H 1.24 1.20 2.61
C -0.72 1.04 1.76
N -2.11 -0.95 -2.38
C -1.44 0.57 0.67
C -0.76 -0.07 -0.36
F 0.99 -2.17 -1.49

CC(C)[C@@H]1C=CCC[C@@H]1[Si](C)(C)C, C12H24Si:

Rotational constants (GHz): 0.857, 0.573, 0.442

37
CC(C)[C@@H]1C=CCC[C@@H]1[Si](C)(C)C
H -2.53 -1.42 2.99
C 2.87 -1.74 -0.86
H 1.63 -1.20 1.78
C 2.30 1.23 -0.77
C -2.66 1.67 -0.82
C -1.26 1.26 -0.35
H -3.02 1.02 -1.61
H -3.21 -0.42 0.95
H 0.40 -1.56 -2.96
H 0.03 -1.96 0.02
H -1.39 1.96 1.70
H 3.33 -1.70 0.13
H 2.48 -2.75 -1.01
H -0.58 1.42 -1.19
C -2.16 -0.61 1.10
C 0.17 -0.88 0.20
C -1.77 -1.17 2.25
C 0.84 -0.57 -2.79
H 0.07 0.17 -2.99
C -1.22 -0.26 -0.03
H 2.64 1.34 0.26
H 0.70 0.28 1.95
H 0.24 2.04 1.03
H 3.66 -1.58 -1.60
H -2.64 2.70 -1.20
H -1.63 -0.73 -0.93
C 0.63 -0.77 1.66
H -3.37 1.64 0.01
H 1.62 2.05 -0.99
C -0.81 2.16 0.79
H -0.97 3.21 0.52
H 3.18 1.33 -1.41
H -0.20 -2.57 2.52
Si 1.52 -0.45 -1.05
C -0.35 -1.49 2.59
H 1.63 -0.43 -3.52
H -0.15 -1.22 3.63

CC(C)[C@@H]1C=CCC[C@H]1[Si](C)(C)C, C12H24Si:

Rotational constants (GHz): 0.911, 0.547, 0.441

37
CC(C)[C@@H]1C=CCC[C@H]1[Si](C)(C)C
C 1.35 -2.33 -0.72
H -2.01 -1.10 -2.49
H -3.47 1.70 1.32
H 2.36 -1.98 -0.53
C -2.77 0.97 0.93
H -0.58 1.21 3.58
H -1.79 -0.05 3.33
H 1.30 1.87 -1.57
C -1.39 1.13 1.56
H 2.90 0.35 -0.57
H 0.52 0.22 -3.71
H 0.92 -2.62 0.24
H -0.89 0.95 -0.99
H -2.75 1.08 -0.16
C -0.38 0.14 0.94
H -3.16 -0.03 1.16
H -2.29 1.63 3.46
C 1.10 1.55 -0.55
C 2.38 1.05 0.10
C 0.87 -0.02 1.77
H 0.75 -0.50 2.73
C -0.01 0.50 -0.52
H -1.90 -2.05 -1.02
H -1.03 2.15 1.35
C 2.09 0.37 1.40
C -1.51 0.97 3.07
C 1.11 -0.54 -3.18
C -1.38 -1.79 -1.94
Si 0.30 -1.04 -1.57
H 1.22 -1.40 -3.84
H 2.92 0.17 2.07
H 1.41 -3.22 -1.35
H 0.77 2.45 -0.01
H 2.11 -0.12 -3.02
H 3.08 1.87 0.26
H -0.89 -0.83 0.96
H -1.28 -2.70 -2.53